**Tautomers, calculated (isolated molecules, 298.15 K, from a machine-learned potential, ±2 kJ/mol)**

tautomer A,tautomer B,ΔH (A to B) (kJ/mol),ΔG (A to B) (kJ/mol)
CCC(O)C(=O)OCC(C)(C)C,CCC(O)=C(O)OCC(C)(C)C,116,114
CCC(O)C(=O)OCC(C)(C)C,CCC(=O)C(O)OCC(C)(C)C,58,56
CCC(O)C(=O)OCC(C)(C)C,CC=C(O)C(O)OCC(C)(C)C,99,98
CCC(O)C(=O)OCC(C)C,CC=C(O)C(O)OCC(C)C,102,100
CCC(O)C(=O)OCC(C)C,CCC(=O)C(O)OCC(C)C,57,55
CCC(O)C(=O)OCC(C)C,CCC(O)=C(O)OCC(C)C,113,111